# Isomers, computed (isolated molecules, 298.15 K, from a machine-learned potential, ±0.04 eV)

## C16H26N4O2S

isomer                                                         relative enthalpy (eV)
CNc1ccc([N+](=O)[O-])cc1CS[C@@H]1CC[C@H](NC)C[C@H]1NC          3.325
N[C@@H]1CCS[C@@H]([C@@H](NC2CCCCC2)C(=O)Oc2cn[nH]c2)C1         0.837
C[C@@H](CNC(=O)[C@@]12CCCC[C@H]1CCC2)NCOc1ncns1                0.000
COC(=O)n1cnc(N(C)[C@@]23CCCCC[C@H]2SCCCC3)n1                   1.079
O=C(N[C@@H]1CCNC1)N[C@@]1(/C=N\O)CC[C@@]23CCCS[C@@H]2[C@H]3C1  2.412

## C10H11N2O2P

isomer                        relative enthalpy (eV)
C=Cc1ncoc1C#C[P@@](C)CC(N)=O  0.000
C#Cc1cc(C(=O)CO)nc(P(C)C)n1   0.339